## Calculated enthalpies of isomers (isolated molecules, 298.15 K)

### C10H13NO2S (±1 kJ/mol)

isomer: enthalpy above the lowest of these (kJ/mol)
CN(/C=C\CC(=O)O)Cc1cccs1: 11
CN(/C=C/CC(=O)O)Cc1cccs1: 0

### C15H25NOS (±1.2 kJ/mol)

O=C(NC1CCSCC1)[C@H]1CC[C@H]2CCC[C@@H]2C1: 5
O=C(NC1CCSCC1)[C@H]1CC[C@@H]2CCC[C@H]2C1: 0
O=C(NC1CCSCC1)[C@H]1CC[C@@H]2CCC[C@@H]2C1: 3
O=C(NC1CCSCC1)[C@H]1CC[C@H]2CCC[C@H]2C1: 8

### C7H8N2O3 (±2 kJ/mol)

N#C[C@H]1CCN(C(=O)O)C(=O)C1: 0
O=C(O)N1CCCc2nocc21: 159
CC(=O)N[C@H]1C[C@H](C#N)C(=O)O1: 53
N#CCCC(=O)O/N=C/[C@H]1CO1: 390
CCOc1cccc([N+](=O)[O-])n1: 372
CC(=O)OCC(=O)/N=C/CC#N: 146

### C10H9F3O2 (±3 kJ/mol)

CC(=O)[C@H](O)c1ccc(C(F)(F)F)cc1: 0
O=C(CC(F)(F)F)[C@H](O)c1ccccc1: 11
O=C(Cc1ccc(F)cc1)[C@H](O)C(F)F: 58
O=C[C@H](O)Cc1ccc(C(F)(F)F)cc1: 28